# Calculated bonds broken and formed (isolated molecules, 298.15 K, bond dissociation enthalpies in kJ/mol, from a machine-learned potential, ±2 kJ/mol)

O=C1CC1CCO + chlorine, ClCl -> O=C1CC1C(Cl)CO + hydrogen chloride, Cl: ΔH -126 kJ/mol
  broken: C-H in O=C1CC1CCO 409, Cl-Cl in chlorine, ClCl 242
  formed: C-Cl in O=C1CC1C(Cl)CO 346, H-Cl in hydrogen chloride, Cl 431

CC(=O)OCCc1cccc(OC(C)=O)c1 + hydrogen chloride, Cl -> CC(=O)OCCc1cccc(OC(C)=O)c1Cl + hydrogen, [H][H]: ΔH 65 kJ/mol
  broken: C-H in CC(=O)OCCc1cccc(OC(C)=O)c1 475, Cl-H in hydrogen chloride, Cl 431
  formed: C-Cl in CC(=O)OCCc1cccc(OC(C)=O)c1Cl 406, H-H in hydrogen, [H][H] 435

N#CCC(N)CCc1ccccc1 + chlorine, ClCl -> hydrogen chloride, Cl + N#CCC(N)CCc1ccccc1Cl: ΔH -122 kJ/mol
  broken: H-C in N#CCC(N)CCc1ccccc1 472, Cl-Cl in chlorine, ClCl 242
  formed: H-Cl in hydrogen chloride, Cl 431, C-Cl in N#CCC(N)CCc1ccccc1Cl 405

CCC(=CCC(C)=O)C1CC1 + hydrogen fluoride, F -> fluoromethane, CF + CC(=O)CC=C(C)C1CC1: ΔH 57 kJ/mol
  broken: C-C in CCC(=CCC(C)=O)C1CC1 314, F-H in hydrogen fluoride, F 570
  formed: C-F in fluoromethane, CF 461, C-H in CC(=O)CC=C(C)C1CC1 366